Distorted molecules, computed positions (Å), relaxed positions (Å), forces (eV/Å, ±0.009) and work on the way back, half of force times distance (eV). Atoms in the order of the SMILES, hydrogens last

O=C1N[C@@H]([C@@H]2CO2)[C@@H]1[C@H]1CO1:

atom  x (Å)   y (Å)   z (Å)   x0 (Å)  y0 (Å)  z0 (Å)  Fx (eV/Å)  Fy (eV/Å)  Fz (eV/Å)  work (eV)
O1    0.135   0.453   -2.670  0.180   0.537   -2.589  0.114      1.189      5.607      0.280
C2    0.051   0.496   -1.359  -0.046  0.458   -1.411  -0.216     -2.734     -8.695     0.288
N3    -0.786  1.018   -0.495  -0.870  1.146   -0.568  -8.122     11.888     -13.378    1.590
C4    -0.488  0.364   0.487   -0.414  0.485   0.651   3.084      -7.207     13.182     0.759
C5    -1.446  -0.315  1.479   -1.496  -0.185  1.443   -3.770     2.135      -3.402     0.294
C6    -2.819  -0.547  0.829   -2.747  -0.618  0.827   2.367      -0.280     2.202      0.093
O7    -2.632  0.566   1.720   -2.688  0.576   1.620   0.518      -0.377     -1.104     0.039
C8    0.499   -0.470  -0.304  0.464   -0.428  -0.254  -5.163     -3.745     -1.382     -0.023
C9    1.812   -0.395  -0.017  1.937   -0.400  0.000   8.856      -0.871     3.481      0.585
C10   2.963   -0.109  -0.907  2.896   -0.130  -1.070  -5.091     0.930      -5.790     0.633
O11   2.438   0.918   -0.096  2.550   0.882   -0.113  0.402      -0.212     0.321      0.024
H12   -1.361  2.052   -0.740  -1.386  2.001   -0.699  1.985      -4.179     1.557      0.114
H13   0.054   0.988   1.031   0.184   1.138   1.288   2.905      2.202      3.913      0.857
H14   -1.340  -0.775  2.412   -1.158  -0.698  2.337   1.546      -0.925     0.722      0.078
H15   -3.200  -1.402  1.374   -3.302  -1.431  1.275   -1.168     0.035      -0.981     0.108
H16   -2.828  -0.323  -0.237  -2.900  -0.449  -0.230  -0.646     -0.327     0.318      0.045
H17   0.066   -1.573  -0.378  0.091   -1.451  -0.318  1.048      2.183      -0.390     0.135
H18   2.360   -0.962  0.819   2.277   -0.974  0.857   -1.960     0.676      -0.428     0.069
H19   3.921   -0.518  -0.886  3.905   -0.508  -0.979  1.462      -0.324     0.861      -0.053
H20   2.490   -0.016  -2.120  2.522   0.049   -2.069  1.849      -0.057     3.385      0.114

Sum of the work: 6.028 eV. Energy above the relaxed shape: 5.877 eV

C=C(C)c1cccnc1C(=O)O:

atom  x (Å)   y (Å)   z (Å)   x0 (Å)  y0 (Å)  z0 (Å)  Fx (eV/Å)  Fy (eV/Å)  Fz (eV/Å)  work (eV)
C1    -1.299  -1.941  -0.998  -1.244  -1.933  -1.111  -1.513     -4.574     -3.184     0.120
C2    -0.181  -1.225  -1.037  -0.196  -1.112  -1.019  -7.101     3.565      5.364      0.303
C3    0.950   -1.174  -1.718  1.062   -1.295  -1.817  6.760      -7.482     -4.615     1.060
C4    -0.393  0.080   -0.192  -0.294  0.110   -0.176  5.317      -0.853     3.125      0.275
C5    -1.078  1.185   -0.591  -1.138  1.144   -0.591  -2.718     -13.803    -12.949    0.365
C6    -1.272  2.212   -0.095  -1.247  2.306   0.157   4.621      8.446      13.772     2.190
C7    -0.460  2.223   1.354   -0.497  2.417   1.320   -5.257     10.184     -2.164     1.122
N8    0.305   1.406   1.805   0.304   1.444   1.742   2.960      -1.649     1.947      -0.094
C9    0.512   0.422   1.003   0.404   0.322   1.018   -2.143     -6.996     -4.679     0.430
C10   1.349   -0.696  1.576   1.307   -0.715  1.639   0.154      5.251      4.080      0.075
O11   1.627   -1.715  1.154   1.519   -1.795  1.159   1.010      -4.557     -2.030     0.123
O12   1.831   -0.222  2.864   1.853   -0.319  2.791   3.194      -9.351     -2.171     0.568
H13   -1.284  -3.068  -1.832  -1.208  -2.806  -1.748  -0.097     3.499      2.689      0.568
H14   -2.349  -1.773  -0.531  -2.142  -1.769  -0.532  2.524      -0.012     -0.557     0.261
H15   1.928   -1.273  -1.202  1.922   -1.388  -1.158  -0.843     -0.757     0.691      0.061
H16   0.983   -2.235  -2.601  0.995   -2.189  -2.431  -0.028     3.077      2.525      0.285
H17   1.278   -0.405  -2.257  1.225   -0.435  -2.470  -0.247     3.742      -2.649     0.233
H18   -1.911  1.060   -1.797  -1.701  1.019   -1.505  2.494      -0.141     3.082      0.715
H19   -1.831  2.955   -0.211  -1.896  3.110   -0.153  -4.361     5.931      -1.432     0.560
H20   -0.392  3.258   2.004   -0.543  3.306   1.936   -1.132     -2.243     -1.795     0.093
H21   1.459   0.535   2.822   1.514   0.582   2.949   -3.596     8.728      0.950      0.167

Sum of the work: 9.479 eV. Energy above the relaxed shape: 10.401 eV

C=C(CO/C=C/C#N)C(C)=O:

atom  x (Å)   y (Å)   z (Å)   x0 (Å)  y0 (Å)  z0 (Å)  Fx (eV/Å)  Fy (eV/Å)  Fz (eV/Å)  work (eV)
C1    -1.078  -0.210  1.002   -1.065  -0.228  0.896   1.946      -3.579     -12.987    0.733
C2    0.197   -0.399  0.787   0.240   -0.498  0.798   2.319      -4.230     1.068      0.265
C3    0.865   -1.043  -0.476  0.901   -0.920  -0.485  3.629      4.842      1.667      0.356
O4    0.148   -0.819  -1.583  -0.002  -0.926  -1.586  -3.388     -6.487     -2.182     0.604
C5    -0.251  0.210   -2.199  -0.227  0.273   -2.140  7.732      5.579      5.316      0.425
C6    -1.102  0.393   -3.091  -1.135  0.429   -3.114  -3.639     4.847      -4.021     0.194
C7    -1.515  1.704   -3.699  -1.337  1.709   -3.702  2.399      3.777      -0.801     0.224
N8    -1.475  2.842   -4.145  -1.517  2.747   -4.185  -0.716     -5.279     1.972      0.226
C9    0.992   -0.510  2.022   1.168   -0.421  1.960   10.709     0.015      -6.854     1.156
C10   0.772   0.051   3.204   0.642   -0.006  3.308   -3.236     -2.800     7.968      0.704
O11   2.463   -0.649  1.785   2.340   -0.703  1.793   -7.090     -0.320     0.830      0.448
H12   -1.404  0.161   1.736   -1.503  0.070   1.836   -4.682     4.788      10.495     0.539
H13   -1.703  -0.203  0.068   -1.720  -0.305  0.041   0.185      -0.155     1.247      -0.011
H14   1.719   -0.321  -0.678  1.754   -0.273  -0.700  -0.085     -0.299     0.983      -0.019
H15   1.528   -1.944  -0.452  1.281   -1.934  -0.398  -1.852     0.027      0.254      0.236
H16   0.505   1.084   -1.857  0.365   1.103   -1.771  -2.003     -0.969     -0.906     0.092
H17   -1.676  -0.334  -3.405  -1.719  -0.404  -3.473  -2.836     -3.889     -1.478     0.247
H18   0.049   0.749   3.313   0.189   0.984   3.256   -1.485     3.583      -0.425     0.329
H19   -0.256  -0.640  3.627   -0.121  -0.703  3.651   2.427      0.518      -0.475     0.142
H20   1.456   0.011   4.096   1.467   0.007   4.012   -0.336     0.030      -1.671     0.068

Sum of the work: 6.959 eV. Energy above the relaxed shape: 7.609 eV

C[C@@H]1COC(=O)[C@@H]1Cc1ccccc1:

atom  x (Å)   y (Å)   z (Å)   x0 (Å)  y0 (Å)  z0 (Å)  Fx (eV/Å)  Fy (eV/Å)  Fz (eV/Å)  work (eV)
C1    0.815   -1.738  1.262   0.829   -1.756  1.320   -0.782     -0.962     2.986      0.090
C2    -0.562  -1.211  1.205   -0.558  -1.134  1.239   -0.087     3.799      1.342      0.169
C3    -1.604  -2.073  1.774   -1.623  -2.091  1.769   -2.010     -1.281     -1.405     0.034
O4    -2.004  -2.938  0.543   -1.965  -2.942  0.660   -0.547     -1.121     6.834      0.391
C5    -1.650  -2.323  -0.485  -1.652  -2.321  -0.504  0.826      2.627      -0.648     0.008
O6    -1.861  -2.804  -1.513  -1.838  -2.824  -1.573  -0.481     -1.730     -5.664     0.182
C7    -1.081  -0.980  -0.215  -1.061  -0.956  -0.197  2.403      0.397      0.276      0.031
C8    -0.016  -0.484  -1.243  -0.083  -0.487  -1.265  -4.827     2.451      -0.888     0.168
C9    0.412   1.001   -1.011  0.419   0.912   -1.015  0.650      -4.761     -0.296     0.215
C10   -0.558  1.976   -0.965  -0.468  1.991   -0.983  2.224      2.005      0.041      0.115
C11   -0.008  3.249   -0.752  -0.013  3.281   -0.748  -1.503     1.508      0.910      0.030
C12   1.362   3.464   -0.474  1.343   3.518   -0.541  -2.469     3.892      -0.755     0.154
C13   2.217   2.469   -0.600  2.237   2.455   -0.581  4.632      -2.794     0.335      0.069
C14   1.805   1.144   -0.846  1.774   1.164   -0.816  -1.734     2.414      0.305      0.056
H15   1.104   -2.001  2.301   1.086   -1.963  2.358   -0.164     0.474      -0.427     -0.002
H16   0.881   -2.634  0.778   0.871   -2.698  0.770   0.144      -2.582     -1.606     0.088
H17   1.527   -1.131  0.862   1.587   -1.090  0.914   1.817      1.980      -0.966     0.070
H18   -0.572  -0.237  1.826   -0.576  -0.192  1.787   -0.030     -1.158     -1.019     -0.006
H19   -1.345  -2.740  2.569   -1.270  -2.734  2.572   0.290      -0.452     0.231      0.010
H20   -2.520  -1.525  2.041   -2.523  -1.566  2.093   0.347      -0.180     -0.109     0.000
H21   -1.893  -0.294  -0.238  -1.916  -0.271  -0.174  -0.791     0.637      0.215      0.023
H22   -0.632  -0.554  -2.215  -0.592  -0.541  -2.228  1.261      0.108      1.050      0.019
H23   0.761   -1.130  -1.301  0.760   -1.176  -1.322  2.446      -1.804     -0.210     0.042
H24   -1.593  1.828   -1.179  -1.524  1.821   -1.155  -0.366     -0.216     0.012      -0.012
H25   -0.694  4.144   -0.679  -0.714  4.104   -0.731  0.825      -1.102     -0.225     0.020
H26   1.711   4.542   -0.363  1.698   4.522   -0.361  -0.492     -1.672     0.085      0.020
H27   3.331   2.652   -0.453  3.293   2.629   -0.433  -1.555     -0.166     -0.206     0.029
H28   2.506   0.335   -0.848  2.478   0.342   -0.854  -0.028     -0.312     -0.197     0.000

Sum of the work: 2.013 eV. Energy above the relaxed shape: 1.968 eV

C[C@H]1C=C[C@H](B(O)O)C=C1:

atom  x (Å)   y (Å)   z (Å)   x0 (Å)  y0 (Å)  z0 (Å)  Fx (eV/Å)  Fy (eV/Å)  Fz (eV/Å)  work (eV)
C1    0.045   2.740   0.278   0.049   2.915   0.289   3.932      9.317      -2.976     0.807
C2    -0.073  1.470   0.685   -0.077  1.425   0.621   0.065      -7.508     -4.638     0.317
C3    -1.237  0.868   -0.139  -1.206  0.802   -0.148  2.552      -2.789     0.372      0.130
C4    -1.060  -0.322  -0.773  -1.103  -0.329  -0.847  -1.359     -0.439     -2.107     0.109
C5    0.231   -1.231  -0.832  0.151   -1.159  -0.904  -1.388     2.376      -0.097     0.145
B6    -0.217  -2.501  -0.062  -0.134  -2.487  -0.076  1.165      -0.119     1.167      0.039
O7    0.339   -2.608  1.206   0.279   -2.645  1.212   -0.905     -0.974     -0.033     0.045
O8    -1.018  -3.484  -0.616  -0.856  -3.479  -0.663  2.207      14.689     -9.464     0.438
C9    1.391   -0.359  -0.154  1.326   -0.410  -0.356  2.292      -17.895    -11.139    1.507
C10   1.245   0.653   0.359   1.221   0.716   0.355   -0.783     18.429     9.672      0.571
H11   0.819   3.375   0.893   0.849   3.376   0.869   -0.678     -1.290     -1.142     0.003
H12   0.343   2.896   -0.872  0.272   3.047   -0.769  -0.525     -0.550     2.466      0.104
H13   -0.771  3.404   0.420   -0.879  3.440   0.513   -1.427     0.090      0.031      0.080
H14   -0.300  1.356   1.626   -0.302  1.353   1.693   -0.995     -0.489     5.278      0.179
H15   -2.177  1.332   -0.098  -2.150  1.336   -0.139  -1.052     0.684      -0.188     -0.009
H16   -1.930  -0.696  -1.460  -1.964  -0.710  -1.382  1.547      0.580      1.489      0.028
H17   0.429   -1.592  -1.891  0.337   -1.453  -1.941  0.061      1.061      1.006      0.046
H18   0.858   -1.859  1.525   0.771   -1.878  1.520   -0.315     -0.245     -0.569     0.017
H19   -1.072  -4.110  -0.147  -1.014  -4.208  -0.059  -1.513     -14.006    10.307     1.096
H20   2.352   -0.823  -0.574  2.310   -0.834  -0.528  -0.904     1.021      1.364      0.045
H21   2.172   1.371   0.698   2.120   1.187   0.740   -1.975     -1.943     -0.799     0.213

Sum of the work: 5.908 eV. Energy above the relaxed shape: 5.325 eV